## Geometry, computed (isolated molecules, Å, at the energy minimum)

23
C8H11NOS2
H -1.8005 0.6114 -1.7130
H 0.4010 2.4787 0.2280
H 0.6181 -2.4458 -2.2843
C 1.0106 1.8754 0.8823
H 3.0390 2.6222 0.3986
C 2.4270 1.9405 0.9680
H -1.5958 1.3837 1.5519
C -1.5597 -0.4304 -0.1925
S 1.7018 0.1122 2.5935
H 3.9679 0.8698 2.1189
H 0.3743 -1.5496 -3.7939
H -1.1780 -2.5177 -0.4000
C 0.1231 -1.5897 -2.7372
H -2.8592 -2.0640 -0.6216
S -1.6668 -1.7700 -2.6292
H -1.1908 0.2916 2.8997
C -1.8334 -1.7686 -0.8426
O -1.3005 -0.6199 1.1165
C 2.9369 1.0361 1.8569
C 0.4716 0.9288 1.7104
C -0.9634 0.5591 1.8713
H 0.4486 -0.6704 -2.2552
N -1.5719 0.7166 -0.7264

Structure: CSCC(=N)OCc1cccs1

19
C5H9NO3S
S 2.0204 1.1527 2.3965
H 3.0549 0.4669 0.3331
H 3.3215 -0.7249 1.6333
C 3.2691 0.3341 1.3897
H 0.7917 -0.8661 1.9892
C -0.8251 -0.1446 0.0754
N -1.4783 -0.9533 0.7919
H -3.0128 -0.2885 -3.7584
H -1.1451 1.3642 -1.3917
O 0.2577 0.5139 0.5496
H 4.2226 0.8006 1.6231
H -0.2250 0.4618 2.5660
O -2.9917 -1.1292 -1.6548
H -2.2499 -1.3366 0.2549
O -2.2515 0.1352 -3.3416
C -1.0332 0.2800 -1.3548
H -0.1286 0.0654 -1.9249
C -2.1964 -0.3337 -2.0819
C 0.5996 0.2022 1.9053

Structure: CSCOC(=N)CC(=O)O

16
C4H8ClNOS
H -0.7461 0.6527 -1.5563
H -1.5293 1.1143 2.5545
H -2.2556 -0.3009 -1.4243
N 0.6940 1.0983 0.2710
O -1.2827 -0.0685 0.3097
C 1.3045 -1.1871 -1.8675
S -0.4104 -1.7145 -1.6768
C -0.5723 0.6307 2.3835
C -1.2186 -0.2206 -1.1144
H 1.3162 1.5735 0.9178
H 1.8012 -1.9895 -2.4083
H 1.3555 -0.2736 -2.4526
Cl 0.6593 1.5014 3.3087
C -0.2791 0.6034 0.9038
H 1.7836 -1.0327 -0.9076
H -0.6201 -0.3870 2.7587

Structure: CSCOC(=N)CCl